## Reaction energies (calculated, isolated molecules, 298.15 K, ±3 kJ/mol)

reaction: ΔH (kJ/mol)
- CC(=O)c1ccc(C(C)=NO)[nH]1 + water, O ⇌ CC(=O)c1ccc(C(C)=O)[nH]1 + hydroxylamine, NO: 44
- CN=C(C)c1ccc(C(C)=O)[nH]1 + water, O ⇌ CC(=O)c1ccc(C(C)=O)[nH]1 + methylamine, CN: 5
- ethane, CC + CC(C)c1ccc(C=O)[nH]1 ⇌ CC(=O)c1ccc(C(C)C)[nH]1 + methane, C: -41
- CC(=NO)c1ccc(C(C)C)[nH]1 + water, O ⇌ CC(=O)c1ccc(C(C)C)[nH]1 + hydroxylamine, NO: 38
- CC(=O)c1[nH]ccc1Cl + hydrogen chloride, Cl ⇌ CC(=O)c1ccc[nH]1 + chlorine, ClCl: 112
- CN=C(C)c1ccc[nH]1 + water, O ⇌ CC(=O)c1ccc[nH]1 + methylamine, CN: 1
- CC(C)(C)c1[nH]c(CN)cc1Cl + hydrogen chloride, Cl ⇌ CC(C)(C)c1ccc(CN)[nH]1 + chlorine, ClCl: 115
- CC(C)(C)c1cc(Cl)c(CN)[nH]1 + hydrogen chloride, Cl ⇌ CC(C)(C)c1ccc(CN)[nH]1 + chlorine, ClCl: 120
- CC(C)(C)c1cc([N+](=O)[O-])c(CO)[nH]1 + water, O ⇌ CC(C)(C)c1ccc(CO)[nH]1 + nitric acid, O[N+](=O)[O-]: 140
- CC(C)(C)c1[nH]c(CO)cc1[N+](=O)[O-] + water, O ⇌ CC(C)(C)c1ccc(CO)[nH]1 + nitric acid, O[N+](=O)[O-]: 125
- CC(C)(CCl)c1ccc(Cl)[nH]1 + hydrogen chloride, Cl ⇌ CC(C)(C)c1ccc(Cl)[nH]1 + chlorine, ClCl: 122
- CC(C)(C)c1cc([N+](=O)[O-])c(Cl)[nH]1 + water, O ⇌ CC(C)(C)c1ccc(Cl)[nH]1 + nitric acid, O[N+](=O)[O-]: 119
- ethane, CC + CC(C)c1ccc(O)[nH]1 ⇌ CC(C)(C)c1ccc(O)[nH]1 + methane, C: -21
- CC(C)(C)c1cc(Cl)c(O)[nH]1 + hydrogen chloride, Cl ⇌ CC(C)(C)c1ccc(O)[nH]1 + chlorine, ClCl: 119
- ethane, CC + CC(C)c1ccc(S)[nH]1 ⇌ CC(C)(C)c1ccc(S)[nH]1 + methane, C: -19
- CC(C)(C)c1[nH]c(S)cc1[N+](=O)[O-] + water, O ⇌ CC(C)(C)c1ccc(S)[nH]1 + nitric acid, O[N+](=O)[O-]: 124
- CC(C)(C)c1ccc([N+](=O)[O-])[nH]1 + water, O ⇌ CC(C)(C)c1ccc[nH]1 + nitric acid, O[N+](=O)[O-]: 137
- isobutane, CC(C)C + Cc1ccc[nH]1 ⇌ CC(C)(C)c1ccc[nH]1 + methane, C: -18
- CC(C)c1[nH]c(C(=O)O)cc1Cl + hydrogen chloride, Cl ⇌ CC(C)c1ccc(C(=O)O)[nH]1 + chlorine, ClCl: 115
- CC(C)c1cc([N+](=O)[O-])c(C(=O)O)[nH]1 + water, O ⇌ CC(C)c1ccc(C(=O)O)[nH]1 + nitric acid, O[N+](=O)[O-]: 122
- CC(C)c1[nH]c(C(N)=O)cc1Cl + hydrogen chloride, Cl ⇌ CC(C)c1ccc(C(N)=O)[nH]1 + chlorine, ClCl: 117
- CC(C)c1cc(Cl)c(C(N)=O)[nH]1 + hydrogen chloride, Cl ⇌ CC(C)c1ccc(C(N)=O)[nH]1 + chlorine, ClCl: 121
- CC(C)c1ccc(C2CC2Cl)[nH]1 + hydrogen chloride, Cl ⇌ CC(C)c1ccc(C2CC2)[nH]1 + chlorine, ClCl: 120
- propane, CCC + Cc1ccc(C2CC2)[nH]1 ⇌ CC(C)c1ccc(C2CC2)[nH]1 + methane, C: -16